Distorted molecules, computed forces (eV/Å, ±0.009) and positions (Å). Atoms in the order of the SMILES, hydrogens last

## CC(C)CO[SiH2]C(F)F

Energy above the relaxed shape: 4.30 eV

21
forces, positions
C 1.48 0.89 -5.57 0.95 1.11 2.15
C -8.68 5.24 2.08 1.07 1.02 0.50
C -0.19 0.61 12.08 1.00 2.52 -0.16
C 8.11 5.01 -4.54 -0.25 0.18 -0.12
O 1.95 -1.28 2.33 -0.10 -1.08 0.16
Si -2.43 -5.06 -1.11 -1.23 -2.10 -0.05
C 1.92 -1.27 -0.35 -1.19 -2.57 -1.93
F -0.95 -1.27 0.21 -1.33 -1.40 -2.68
F 0.44 1.81 -0.44 -2.14 -3.61 -2.12
H 0.64 -3.57 1.83 0.86 0.12 2.30
H -2.34 1.88 0.97 0.00 1.45 2.25
H 0.31 0.17 0.97 1.79 1.68 2.46
H 5.83 -3.36 -2.03 1.87 0.60 0.22
H 0.47 0.11 -8.38 1.03 2.53 -1.09
H -2.21 -1.41 -1.62 1.92 3.14 0.36
H 2.23 -1.41 -0.89 0.01 3.09 0.23
H -3.22 1.14 0.99 -1.09 0.71 0.07
H -1.38 -0.29 2.63 0.06 0.34 -1.32
H 0.11 0.17 0.19 -2.61 -1.64 0.19
H -0.45 1.07 -0.48 -0.84 -3.39 0.71
H -1.66 0.80 1.13 -0.21 -3.04 -2.38

## CC(=O)N[C@@](O)(C#N)CC=O

Energy above the relaxed shape: 1.87 eV

19
forces, positions
C 0.00 0.01 -0.01 1.65 1.96 -1.35
C 0.06 0.05 0.05 1.27 1.20 -0.11
O -0.02 -0.02 -0.04 1.69 1.50 0.99
N -0.04 0.02 -0.02 0.42 0.14 -0.30
C 0.16 -0.17 -0.09 -0.20 -0.49 0.85
O -0.02 0.00 0.01 0.74 -0.84 1.81
C -8.87 7.49 4.68 -1.22 0.43 1.42
N 8.78 -7.37 -4.60 -2.21 1.26 1.94
C -0.05 -0.04 0.00 -0.88 -1.79 0.44
C 0.01 -0.01 0.03 -1.88 -1.71 -0.69
O 0.01 0.02 -0.04 -1.92 -0.82 -1.50
H 0.00 0.00 0.00 1.35 1.46 -2.26
H 0.00 0.00 0.00 2.73 2.11 -1.34
H 0.00 -0.01 0.00 1.18 2.94 -1.30
H -0.01 -0.01 0.01 -0.11 0.10 -1.16
H 0.01 0.02 0.01 1.26 -0.03 1.96
H 0.00 0.01 0.00 -1.36 -2.22 1.32
H 0.00 0.01 0.00 -0.09 -2.49 0.13
H -0.01 -0.01 0.00 -2.58 -2.56 -0.75

## CC#C/C=C/C#N

Energy above the relaxed shape: 6.29 eV

12
forces, positions
C -1.04 0.74 5.32 -0.79 0.21 -2.85
C 5.29 -4.39 8.59 -0.70 0.22 -1.39
C -5.14 4.48 -15.07 -0.08 -0.26 -0.17
C 2.76 -0.83 11.05 0.03 -0.43 1.06
C -10.48 -14.19 4.08 1.02 0.38 1.92
C 1.43 -1.61 7.67 1.16 0.10 3.28
N -1.42 1.53 -7.73 1.38 -0.14 4.51
H -1.51 -4.26 -2.17 -1.00 -0.67 -3.21
H 5.26 2.33 -2.62 -0.04 0.69 -3.22
H -3.90 2.34 -1.77 -1.46 0.95 -2.78
H 1.24 1.98 -1.01 -0.53 -1.32 1.61
H 7.49 11.88 -6.33 1.44 1.05 1.58

## C=CCN(C(=O)O)c1ccc(F)cc1

Energy above the relaxed shape: 2.55 eV

24
forces, positions
C -11.51 4.09 -6.01 -2.54 -0.13 0.10
C 4.45 -2.19 8.97 -2.33 -0.30 1.26
C 0.82 -0.41 1.36 -0.92 -0.76 1.51
N 0.00 0.02 0.13 -0.12 -0.95 0.31
C 0.05 -0.04 -0.01 -0.24 -2.08 -0.44
O -0.02 0.01 0.02 0.29 -2.30 -1.51
O -0.01 0.04 0.01 -1.06 -2.98 0.16
C 0.00 -0.01 0.00 0.72 0.11 -0.13
C 0.01 0.03 0.00 1.96 -0.15 -0.72
C -0.01 -0.01 0.01 2.79 0.90 -1.10
C 0.02 0.00 0.00 2.37 2.20 -0.88
F 0.00 -0.01 0.00 3.17 3.21 -1.25
C -0.03 0.00 0.01 1.15 2.49 -0.30
C 0.01 0.02 -0.01 0.33 1.43 0.08
H 3.54 -1.09 0.08 -3.87 0.29 -0.03
H 2.63 -0.45 -4.07 -2.27 -0.13 -0.84
H -0.23 0.11 -0.46 -2.94 -0.19 2.15
H 0.10 -0.04 0.01 -0.40 -0.04 2.14
H 0.12 -0.02 0.01 -0.95 -1.70 2.06
H 0.00 -0.03 -0.02 -1.09 -3.72 -0.45
H 0.00 -0.01 0.00 2.28 -1.17 -0.88
H 0.00 0.00 0.00 3.75 0.71 -1.55
H 0.01 -0.01 0.00 0.86 3.51 -0.15
H 0.03 0.01 0.01 -0.64 1.65 0.51

## CC(=O)O[C@@H]1C(=O)OC[C@H]1CC(=O)O

Energy above the relaxed shape: 11.18 eV

24
forces, positions
C -2.68 -2.11 -3.53 0.71 1.68 -2.65
C -2.67 -0.66 5.68 0.33 1.54 -1.32
O 3.99 -2.32 -2.13 -0.63 2.10 -0.69
O -1.98 3.04 -2.17 1.19 0.52 -0.73
C 2.53 -6.83 1.82 1.00 0.42 0.60
C 4.61 5.90 -2.74 2.34 -0.05 1.24
O -6.17 -4.68 2.70 3.50 0.64 0.88
O 1.92 -2.96 1.42 2.10 -0.86 2.22
C 8.04 34.98 5.94 0.63 -1.66 2.18
C -4.35 0.33 -6.71 0.30 -0.97 0.99
C -2.00 3.82 -0.31 -1.21 -0.85 0.88
C 1.78 -2.44 -9.25 -1.96 -0.62 -0.35
O -3.93 2.46 4.57 -1.32 -1.03 -1.45
O 4.10 -1.36 0.67 -3.38 -0.13 -0.50
H 0.40 0.54 -0.77 0.05 2.47 -3.00
H 1.86 2.70 1.31 0.22 0.64 -3.19
H 0.74 -0.10 -0.59 1.76 1.82 -2.75
H -1.34 2.54 1.26 0.68 1.23 1.11
H -0.43 -2.17 0.96 0.27 -0.91 2.91
H -5.07 -30.11 -3.88 0.45 -2.39 2.03
H 1.08 1.05 0.59 0.40 -1.69 0.11
H -1.27 -3.17 2.32 -1.91 -1.45 1.29
H 0.40 1.55 1.95 -1.60 0.05 1.29
H 0.43 -0.03 0.89 -3.52 -0.21 -1.47

## C/C(=C/C(C)C)C(N)=O

Energy above the relaxed shape: 5.62 eV

22
forces, positions
C -5.49 0.87 -7.14 2.15 1.52 1.29
C -0.72 4.34 1.01 1.08 0.35 0.72
C 4.98 -1.34 0.90 0.00 0.76 -0.10
C 3.82 0.70 -4.25 -1.03 -0.16 -0.59
C -4.78 8.12 1.06 -0.77 -0.74 -2.08
C -8.38 5.54 0.77 -2.22 0.54 -0.49
C -0.48 9.26 1.45 1.10 -0.86 1.64
N 0.99 -15.82 -9.48 0.97 -1.87 1.02
O 0.54 1.22 4.58 1.00 -0.83 2.81
H 3.82 -0.79 -0.60 3.00 1.00 1.16
H -0.96 0.87 4.20 1.94 1.69 2.24
H 1.48 -2.94 2.19 1.88 2.53 0.56
H -0.49 -0.01 0.40 0.19 1.67 -0.66
H -0.11 -4.23 3.13 -1.05 -0.94 -0.01
H -0.85 -1.01 -0.78 -1.68 -1.22 -2.31
H 5.55 -3.67 -0.58 0.05 -1.19 -2.22
H -0.54 -2.48 1.68 -0.67 0.26 -2.80
H 1.31 -1.18 -2.49 -2.52 0.99 0.61
H 0.17 -2.55 1.54 -2.26 1.55 -1.19
H 1.77 0.59 -0.12 -3.21 -0.02 -0.71
H -0.86 3.15 -0.21 1.14 -2.88 1.44
H -0.79 1.36 2.75 1.21 -2.03 -0.04